Enthalpies of homolysis (calculated, isolated molecules, 298.15 K, machine-learned potential, ±1.8 kJ/mol)

CCCC(Cl)Cl:

bond: radicals formed, enthalpy of homolysis (kJ/mol)
C-H: [CH2]CCC(Cl)Cl + [H] (hydrogen atom), 424
C-H: CC[CH]C(Cl)Cl + [H] (hydrogen atom), 415
C-H: C[CH]CC(Cl)Cl + [H] (hydrogen atom), 414
C-H: CCC[C](Cl)Cl + [H] (hydrogen atom), 396
C-C: [CH2]C (ethyl radical) + [CH2]C(Cl)Cl, 377
C-C: [CH3] (methyl radical) + [CH2]CC(Cl)Cl, 376
C-C: [CH2]CC + Cl[CH]Cl, 368
C-Cl: CCC[CH]Cl + [Cl] (chlorine atom), 334

CC(C)(S)CF:

C-F: [CH2]C(C)(C)S + [F] (fluorine atom), 471
C-H: [CH2]C(C)(S)CF + [H] (hydrogen atom), 424
C-H: CC(C)(S)[CH]F + [H] (hydrogen atom), 419
S-H: CC(C)([S])CF + [H] (hydrogen atom), 369
C-C: C[C](C)S + [CH2]F, 361
C-C: [CH3] (methyl radical) + C[C](S)CF, 353
C-S: C[C](C)CF + [SH] (sulfanyl radical), 308

C#CCOc1cccc([N+](=O)[O-])c1:

C-H: [C]#CCOc1cccc([N+](=O)[O-])c1 + [H] (hydrogen atom), 560
C-C: [C]#C + [CH2]Oc1cccc([N+](=O)[O-])c1, 504
C-H: C#CCOc1cc[c]c([N+](=O)[O-])c1 + [H] (hydrogen atom), 487
C-H: C#CCOc1[c]c([N+](=O)[O-])ccc1 + [H] (hydrogen atom), 484
C-H: C#CCOc1[c]ccc([N+](=O)[O-])c1 + [H] (hydrogen atom), 476
C-H: C#CCOc1c[c]cc([N+](=O)[O-])c1 + [H] (hydrogen atom), 475
C-O: C#CC[O] + O=[N+]([O-])c1c[c]ccc1, 431
C-H: C#C[CH]Oc1cccc([N+](=O)[O-])c1 + [H] (hydrogen atom), 366
C-N: C#CCOc1c[c]ccc1 + O=[N+][O-], 308
C-O: C#C[CH2] + [O]c1cccc([N+](=O)[O-])c1, 233